Calculated heats of reaction (gas phase, 298.15 K, ±0.016 to 0.04 eV)

| reaction | ΔH (eV) | Gibbs energy of reaction (eV) |
| --- | --- | --- |
| FCBr + chlorine (ClCl) -> FC(Cl)Br + hydrogen chloride (Cl) | -1.148 | -1.125 |
| FCBr + hydrogen chloride (Cl) -> FCCl + hydrogen bromide (Br) | 0.033 | 0.033 |
| CS(=O)(=O)N1CCC(Cl)CC1 + chlorine (ClCl) -> CS(=O)(=O)N1CCC(Cl)C(Cl)C1 + hydrogen chloride (Cl) | -1.214 | -1.186 |
| CS(=O)(=O)N1CCC(Cl)CC1 + water (O) -> CS(=O)(=O)N1CCC(O)CC1 + hydrogen chloride (Cl) | 0.234 | 0.250 |
| C=CCCC(N)(N)C#N + hydrogen chloride (Cl) -> N#CC(N)(N)CCCCCl | -0.634 | -0.193 |
| C=CCCC(N)(N)C#N + methane (C) -> hydrogen cyanide (C#N) + C=CCCC(C)(N)N | 0.284 | 0.240 |
| CNc1cc([Si](C)(C)C)cnn1 + nitric acid (O[N+](=O)[O-]) -> CNc1nncc([Si](C)(C)C)c1[N+](=O)[O-] + water (O) | -1.259 | -1.160 |
| CNc1cc([Si](C)(C)C)cnn1 + chlorine (ClCl) -> C[Si](C)(C)c1cnnc(NCCl)c1 + hydrogen chloride (Cl) | -1.353 | -1.310 |
| C=CC(OC(C)=O)C1CCC1 + chlorine (ClCl) -> C=CC(Cl)(OC(C)=O)C1CCC1 + hydrogen chloride (Cl) | -1.203 | -1.141 |
| C=CC(OC(C)=O)C1CCC1 + water (O) -> CC(=O)OC(CCO)C1CCC1 | -0.548 | -0.003 |
| Cc1nc(N(C)C)[nH]c1C(Br)Br + hydrogen chloride (Cl) -> Cc1nc(N(C)C)[nH]c1C(Cl)Br + hydrogen bromide (Br) | 0.097 | 0.093 |
| Cc1nc(N(C)C)[nH]c1C(Br)Br + chlorine (ClCl) -> CN(C)c1nc(CCl)c(C(Br)Br)[nH]1 + hydrogen chloride (Cl) | -1.144 | -1.103 |
| NCc1cccc(NCC(F)(F)F)c1 + methane (C) -> CC(F)(F)F + CNc1cccc(CN)c1 | 0.027 | -0.055 |
| NCc1cccc(NCC(F)(F)F)c1 + methane (C) -> methylamine (CN) + Cc1cccc(NCC(F)(F)F)c1 | 0.194 | 0.082 |
| C=CCC(=O)OC=C + hydrogen ([H][H]) -> C=CCC(=O)OCC | -1.336 | -0.960 |
| C=CCC(=O)OC=C + hydrogen chloride (Cl) -> C=CCC(=O)OCCCl | -0.590 | -0.114 |